Enthalpies of isomers (computed, isolated molecules, 298.15 K)

C10H12N2O (±0.2 kcal/mol):

isomer	enthalpy above the lowest of these (kcal/mol)
CO/C=C\C=N/c1ccc(N)cc1	5.1
CO/C=C\C=N\c1ccc(N)cc1	2.4
CO/C=C/C=N\c1ccc(N)cc1	2.3
CO/C=C/C=N/c1ccc(N)cc1	0.0

C12H21NO (±0.2 kcal/mol):

isomer	enthalpy above the lowest of these (kcal/mol)
C1CC[C@]23CCCC[C@@H]2OCN[C@H]3C1	15.3
C1CC[C@]23CCCC[C@H]2OCN[C@@H]3C1	5.9
C1CC[C@]23CCCC[C@@H]2OCN[C@@H]3C1	3.8
C1CC[C@]23CCCC[C@@H]2NCO[C@@H]3C1	0.0

C14H14O (±0.2 kcal/mol):

isomer	enthalpy above the lowest of these (kcal/mol)
C#C[C@H]1C=CCC[C@H]1Oc1ccccc1	1.3
C#C[C@H]1C=CCC[C@@H]1Oc1ccccc1	0.0

C12H13NO2 (±0.7 kcal/mol):

isomer	enthalpy above the lowest of these (kcal/mol)
C#Cc1ccc2c(c1)[C@H](O)C[C@H](O)CN2	27.0
C#Cc1ccc(C(=O)OC)c(C)c1NC	23.0
O=C(N[C@H]1O[C@H]2CC[C@@H]12)c1ccccc1	17.9
CC(C)(C)c1cc(C=O)c2oncc2c1	15.2
CC(C)c1coc(Oc2ccccc2)n1	0.0

C8H15O2P (±0.2 kcal/mol):

isomer	enthalpy above the lowest of these (kcal/mol)
CC[C@H]1C(=O)OC[C@H]1P(C)C	1.2
CC[C@H]1C(=O)OC[C@@H]1P(C)C	0.0

C6H7NO2 (±0.19 kcal/mol):

isomer	enthalpy above the lowest of these (kcal/mol)
C/[N+]([O-])=C\c1ccco1	5.9
C/[N+]([O-])=C/c1ccco1	0.0

C10H14O4 (±0.2 kcal/mol):

isomer	enthalpy above the lowest of these (kcal/mol)
C=C[C@H](OC/C=C\CC(=O)O)[C@H]1CO1	2.4
C=C[C@H](OC/C=C/CC(=O)O)[C@@H]1CO1	2.2
C=C[C@H](OC/C=C/CC(=O)O)[C@H]1CO1	1.7
C=C[C@H](OC/C=C\CC(=O)O)[C@@H]1CO1	0.0

C10H9FO3 (±0.2 kcal/mol):

isomer	enthalpy above the lowest of these (kcal/mol)
COC(=O)[C@H]1O[C@H]1c1ccc(F)cc1	0.9
COC(=O)[C@H]1O[C@@H]1c1ccc(F)cc1	0.0